Relaxed molecules: computed positions (Å); atoms in no particular order

17
C7H8F2
H -2.431 -1.662 -0.585
C 0.557 1.038 -0.584
C -0.440 -0.184 0.800
H -2.831 -1.630 -2.390
H -0.165 -1.205 1.067
C -1.258 -0.365 -1.763
F 1.990 -0.044 2.667
C 2.029 0.268 1.342
H -1.341 0.097 1.344
C 0.720 0.855 0.908
C -0.441 0.136 -0.682
F 3.029 1.177 1.179
H 2.301 -0.633 0.791
H -1.063 0.025 -2.755
C -2.225 -1.270 -1.573
H 1.064 1.674 -1.295
H 0.506 1.725 1.530

SMILES: C=CC1=C[C@H](C(F)F)C1


18
C7H8ClNO
H -3.347 1.759 3.099
Cl 3.777 -1.774 -2.881
H -0.950 -0.348 -1.891
C -1.639 0.549 0.524
H 1.169 -1.082 -2.657
C -0.420 0.135 0.143
N -3.138 1.414 2.181
H -3.855 1.397 1.484
C 3.485 -1.222 -1.275
O -0.980 1.065 2.752
H 2.257 -0.489 0.197
C -1.861 1.024 1.912
H -2.470 0.542 -0.171
H 4.362 -1.245 -0.650
C 1.084 -0.755 -1.629
C 2.290 -0.805 -0.836
H 0.361 0.171 0.891
C -0.124 -0.336 -1.190

SMILES: NC(=O)/C=C/C=C\C=C/Cl


24
C9H12O3
H -1.726 -1.068 1.594
H 0.557 -0.264 1.656
H 1.389 1.335 -0.127
C -3.024 0.150 -1.075
H -3.740 0.527 -1.762
C -2.227 -0.305 -0.291
H 0.110 2.252 1.626
H 0.005 0.912 -1.108
C -1.235 -0.811 0.656
O -1.196 0.313 3.585
H -1.694 2.241 3.359
C -1.234 1.330 2.936
H -1.448 1.921 0.919
C -0.669 1.486 1.552
H 3.578 -1.594 -2.070
C 2.694 -1.411 -2.675
C 0.666 0.541 -0.323
O 1.666 -1.658 -0.284
C 1.447 -0.626 -0.866
H 2.971 -1.058 -3.662
H -0.791 -1.725 0.265
O 1.904 -0.365 -2.100
C -0.116 0.207 0.940
H 2.114 -2.328 -2.744

SMILES: C#CC[C@H](CC=O)CC(=O)OC


23
C9H12O2
H 0.953 1.766 -0.816
H -2.729 -1.600 0.282
C -0.204 -2.260 0.412
H -0.593 0.741 1.637
C -0.637 2.734 0.993
H 1.762 -0.204 1.359
H -0.303 3.475 0.279
H -0.869 -2.927 0.945
H 0.851 -2.498 0.432
C -0.687 -1.214 -0.261
C 1.969 0.371 0.455
H -2.498 -1.020 -1.373
H -2.369 0.106 -0.033
C 1.521 -0.885 -1.407
H -1.296 3.064 1.782
C -0.247 1.463 0.904
H -0.308 0.096 -1.901
C 0.204 -0.240 -1.001
O 2.500 -0.509 -0.544
C 0.685 0.950 -0.141
O 1.728 -1.618 -2.326
C -2.155 -0.919 -0.342
H 2.718 1.128 0.667

SMILES: C=C[C@H]1COC(=O)[C@H]1C(=C)C


23
C6H10F3NO2S
C 0.745 -1.463 -0.505
O -0.485 -0.116 -2.012
C 0.016 -0.190 -0.901
H 0.792 -2.090 -1.389
H -0.330 1.199 2.030
O 2.070 -1.119 -0.073
H -0.692 2.091 -1.456
H -4.248 1.193 -0.290
C -3.208 1.096 -0.591
S -2.292 2.357 0.314
F 3.969 -1.694 0.770
H 1.375 1.187 1.518
C 0.405 0.706 1.395
H -0.025 2.879 -0.006
H -3.120 1.253 -1.662
F 2.197 -2.655 1.532
F 2.918 -3.146 -0.427
H 0.215 -1.984 0.294
C 2.774 -2.139 0.437
H -2.854 0.101 -0.337
H 0.486 -0.328 1.712
N -0.056 0.802 0.022
C -0.647 2.062 -0.373

SMILES: CSCN(C)C(=O)COC(F)(F)F


17
C8H6O3
O -0.583 0.229 -2.669
C 1.168 -0.931 2.071
H 1.370 -0.668 -1.410
C -1.151 0.364 -1.372
O -2.022 0.423 1.279
C 1.757 -1.025 0.718
H 1.794 -1.264 2.888
C -0.765 1.546 -2.151
C 0.935 -0.584 -0.424
H -0.531 -0.379 3.228
H 0.150 2.062 -1.889
H -1.532 2.131 -2.640
C -0.072 -0.460 2.254
C -0.306 -0.103 -0.249
C -0.895 -0.011 1.113
O 2.888 -1.454 0.557
H -2.204 0.125 -1.299

SMILES: O=C1C=CC(=O)C([C@H]2CO2)=C1


32
C12H18O2
C 0.699 1.451 0.917
C 3.130 4.139 1.381
C -1.720 -1.076 0.349
C -1.127 -2.924 -1.073
H 0.144 1.622 1.843
H 0.838 0.372 0.822
O 1.892 3.478 1.296
C -1.390 -0.159 -0.639
C -0.795 -2.018 -2.082
C -1.596 -2.453 0.147
C 2.059 2.098 1.042
C -1.302 -5.175 -0.376
H -0.699 -5.031 0.522
C -0.095 1.980 -0.268
C -1.472 1.325 -0.404
H -0.440 -2.402 -3.029
H -2.009 1.796 -1.229
H -2.359 -5.104 -0.117
C -0.928 -0.659 -1.862
H -2.052 1.516 0.502
O -0.958 -4.241 -1.379
H -0.213 3.059 -0.168
H 2.633 1.960 0.115
H 0.476 1.807 -1.185
H 3.683 4.065 0.439
H -1.865 -3.131 0.943
H -1.097 -6.155 -0.796
H 2.930 5.185 1.596
H 3.749 3.719 2.181
H 2.634 1.641 1.858
H -0.669 0.033 -2.655
H -2.081 -0.720 1.305

SMILES: COCCCCc1ccc(OC)cc1


16
C4H10NP
H -0.281 -1.121 -2.182
H -0.247 0.597 -1.764
P -1.089 2.360 0.115
C -0.436 -0.402 -1.380
H 0.956 -2.628 -0.965
H -0.341 3.560 0.062
H 0.480 1.779 1.963
C 0.653 -2.125 -0.049
H -1.843 2.804 1.225
H 1.277 -0.288 1.516
N 0.481 -0.709 -0.308
H -0.269 -2.593 0.315
H -1.484 -0.447 -1.063
C 0.607 0.128 0.771
H 1.430 -2.268 0.699
C 0.104 1.354 1.041

SMILES: CN(C)/C=C\P